Calculated enthalpies of isomers of C7H9F3O2 (gas phase, 298.15 K, from a machine-learned potential, ±0.9 kJ/mol)

isomer,relative enthalpy (kJ/mol)
CCC(=O)/C=C\[C@@H](O)C(F)(F)F,0.0
CCC(=O)/C=C/[C@@H](O)C(F)(F)F,1.0